Tautomers, computed (gas phase, 298.15 K, from a machine-learned potential, ±0.7 kcal/mol)

tautomer A	tautomer B	ΔH (A to B) (kcal/mol)	ΔG (A to B) (kcal/mol)	B at equilibrium (%)
Cc1c[nH]nc1CC1CCc2ncccc2CC1NCNO	Cc1cn[nH]c1CC1CCc2ncccc2CC1NCNO	-1.4	-1.9	96
CS(=O)(=O)c1nc(CN)c[nH]1	CS(=O)(=O)c1ncc(CN)[nH]1	-0.5	-0.4	65